Molecules in contact, computed (isolated molecules, best geometry found, against the relaxed molecules far apart, ±0.004 eV):

pair: binding energy (eV)
N=C=NCO with C: 0.020
O=C=O with C1CCCC1: 0.078
C#CO with CCl: 0.253
[SH-] with C[N+](=O)[O-]: 0.647